**Electron affinities of radicals, calculated (gas phase, 298.15 K, machine-learned potential, ±2 kJ/mol)**

radical: anion; electron affinity (kJ/mol)
- O=C(O)[CH]OC=CC1CO1: O=C(O)[CH-]OC=CC1CO1; 172.0
- [O]C(=O)COC=CC1CO1: O=C([O-])COC=CC1CO1; 382.9